## Tautomers, computed (isolated molecules, 298.15 K, from a machine-learned potential, ±2 kJ/mol)

tautomer A: tautomer B, ΔH (A to B) (kJ/mol), ΔG (A to B) (kJ/mol)
- OC(=NC#Cc1ccnnc1)c1ccon1: O=C(NC#Cc1ccnnc1)c1ccon1, -30, -32
- N=C(O)C1=COCC1=S: NC(=O)c1cocc1S, -64, -67
- NC(=O)C1=COCC1=S: NC(=O)c1cocc1S, -9, -10
- N=C(O)c1cocc1S: NC(=O)c1cocc1S, -49, -50
- C(=CSC1CC1)N=c1nncc[nH]1: C(CSC1CC1)=Nc1nccnn1, -63, -61
- C(=CSC1CC1)N=c1nccn[nH]1: C(CSC1CC1)=Nc1nccnn1, -22, -20
- C(=CSC1CC1)Nc1nccnn1: C(CSC1CC1)=Nc1nccnn1, 25, 26